## Binding of pairs of molecules (calculated, gas phase, best geometry found, against the relaxed molecules far apart, machine-learned potential, ±0.4 kJ/mol)

pair	interaction energy (kJ/mol)	closest contact
N#C[SiH2]CCO with ClC(Cl)Cl	-23	O···H 2.14 Å
O=C1CCC1 with CC=O	-24	O···H 2.63 Å

18
N#C[SiH2]CCO and ClC(Cl)Cl, interaction energy -23 kJ/mol
N -0.846 3.190 2.137
C -0.291 2.622 1.291
Si 0.504 1.651 -0.076
C -0.880 0.708 -0.907
C -1.751 -0.038 0.086
O -0.882 -0.847 0.880
H 1.115 2.624 -0.993
H 1.537 0.816 0.546
H -0.448 0.013 -1.630
H -1.492 1.416 -1.469
H -2.481 -0.664 -0.431
H -2.287 0.670 0.721
H -1.379 -1.214 1.613
Cl 2.195 -1.284 -1.802
C 1.821 -2.146 -0.305
Cl 3.128 -1.959 0.857
Cl 1.512 -3.845 -0.636
H 0.923 -1.714 0.118

18
O=C1CCC1 and CC=O, interaction energy -24 kJ/mol
O 1.817 -0.187 0.072
C 0.967 0.258 0.795
C 0.179 -0.316 1.968
C -0.770 0.907 1.848
C 0.180 1.564 0.812
H 0.773 -0.332 2.882
H -0.248 -1.301 1.795
H -0.922 1.470 2.764
H -1.728 0.640 1.414
H 0.774 2.387 1.210
H -0.246 1.852 -0.147
C 0.182 -0.753 -2.732
C -0.513 -1.294 -1.525
O -1.399 -0.722 -0.932
H 0.168 -1.494 -3.531
H 1.225 -0.573 -2.466
H -0.285 0.171 -3.061
H -0.155 -2.275 -1.167